**Tautomers (computed, isolated molecules, 298.15 K, ±0.9 kcal/mol)**

| tautomer A | tautomer B | ΔH (A to B) (kcal/mol) | ΔG (A to B) (kcal/mol) |
| --- | --- | --- | --- |
| CN(CN)c1cccc(C(N)=O)c1C=NOC(F)(F)F | CN(CN)c1cccc(C(=N)O)c1C=NOC(F)(F)F | 11.6 | 11.6 |
| CN(CN)c1nc(NC(=O)N(C)c2nnsn2)nc(C#N)c1N | CN(CN)c1nc(=NC(=O)N(C)c2nnsn2)[nH]c(C#N)c1N | 10.7 | 10.5 |
| CN(CN)c1nc(NC(=O)N(C)c2nnsn2)nc(C#N)c1N | CN(CN)c1[nH]c(=NC(=O)N(C)c2nnsn2)nc(C#N)c1N | 15.2 | 15.1 |
| CN(CN)c1nc(NC(=O)N(C)c2nnsn2)nc(C#N)c1N | CN(CN)c1nc(N=C(O)N(C)c2nnsn2)nc(C#N)c1N | 10.6 | 10.4 |
| CN(CNC(=O)c1ncno1)C(=O)c1conn1 | CN(CN=C(O)c1ncno1)C(=O)c1conn1 | 12.8 | 13.5 |
| CN(CNO)c1nnoc1S | CN(CNO)c1n[nH]oc1=S | 7.4 | 7.8 |